# Enthalpies of isomers (calculated, isolated molecules, 298.15 K)

## C13H15N5O3S2 (±0.3 kcal/mol)

isomer: relative enthalpy (kcal/mol)
C[C@H](c1nnns1)c1cncnc1S[C@H]1COCC[C@@H]1C(=O)O: 0.9
C[C@H](c1nnns1)c1cncnc1S[C@@H]1COCC[C@@H]1C(=O)O: 0.8
C[C@H](c1nnns1)c1cncnc1S[C@@H]1COCC[C@H]1C(=O)O: 1.3
C[C@H](c1nnns1)c1cncnc1S[C@H]1COCC[C@H]1C(=O)O: 0.0

## C18H17N3 (±0.9 kcal/mol)

CC(C)c1cccc(/N=C/c2cnc3ccccc3n2)c1: 7.0
C(=N\[C@H]1CCc2[nH]cnc2C1)/c1cccc2ccccc12: 0.0
c1cc2c(c(Nc3cccc4cnncc34)c1)CCCC2: 14.9
C#Cc1cc(/C=N/c2c[nH]cc2C#N)ccc1C(C)(C)C: 55.1
c1ccc2nnc(C[C@H]3CCc4ccncc4C3)cc2c1: 15.1

## C9H22FN5O3SSi2 (±0.3 kcal/mol)

C[Si](C)(C)C[C@H](O)c1nnn([Si](C)(C)[C@H](F)S(N)(=O)=O)n1: 0.0
C[Si](C)(C)C[C@H](O)c1nnn([Si](C)(C)[C@@H](F)S(N)(=O)=O)n1: 0.1